Computed forces (±0.00018 hartree/bohr), one bond to hydrogen stretched or pressed. Atoms in the order of the SMILES, hydrogens last

molecule	bond	relaxed length (bohr)	length (bohr)	force on H, away from its neighbour (hartree/bohr)	energy above the relaxed shape (hartree)
CC(C)CC=S	C4–H14	2.061	1.812	0.1246	0.0136
CC#CC/C(N)=N/O	O8–H16	1.810	1.593	0.1768	0.0167
COC(=O)C=N	C1–H9	2.054	2.258	-0.0523	0.0060
C#C[C@H]1N[C@@H]1NC(C)=O	C5–H13	2.050	2.458	-0.0773	0.0195
Br[C@H]1C=N1	C2–H5	2.037	1.874	0.0762	0.0057
CC(=O)C/C=C(/O)C[S@](C)=O	C4–H15	2.059	1.894	0.0721	0.0054